# Isomers (calculated, isolated molecules, 298.15 K)

## C10H6ClF3O (±3 kJ/mol)

isomer: enthalpy above the lowest of these (kJ/mol)
FC(F)(F)OC#CCc1ccc(Cl)cc1: 26
FC(F)(F)O[C@H]1C=C1c1ccc(Cl)cc1: 0

## C8H13ClOS (±0.9 kJ/mol)

CC(=O)[C@H]1CC[C@@H](S)C[C@H]1Cl: 7
CC(=O)[C@H]1CC[C@H](S)C[C@H]1Cl: 2
CC(=O)[C@H]1CC[C@@H](S)C[C@@H]1Cl: 2
CC(=O)[C@H]1CC[C@H](S)C[C@@H]1Cl: 0

## C17H26N4O (±1.3 kJ/mol)

C#CN1C[C@H](/N=C/[C@]23CCCC[C@H]2CNCC3)C[C@@H]1C(N)=O: 4
C#CN1C[C@H](/N=C/[C@]23CCCC[C@@H]2CNCC3)C[C@@H]1C(N)=O: 3
C#CN1C[C@H](/N=C/[C@]23CCCC[C@H]2CNCC3)C[C@H]1C(N)=O: 0
C#CN1C[C@H](/N=C/[C@@]23CCCC[C@H]2CNCC3)C[C@H]1C(N)=O: 0